**Calculated bonds broken and formed (gas phase, 298.15 K, bond dissociation enthalpies in kJ/mol, ±1.9 kJ/mol)**

O=CCC(=O)O + CCl (chloromethane) -> C (methane) + O=CC(Cl)C(=O)O
Broken: H-C in O=CCC(=O)O 380.6, C-Cl in CCl (chloromethane) 349.7
Formed: H-C in C (methane) 438.0, C-Cl in O=CC(Cl)C(=O)O 286.4
ΔH = 730.3 - 724.4 = 5.9 kJ/mol